Computed geometry of CC(=O)N[C@@H]1COC[C@@H]1P(C)C, C8H16NO2P (isolated molecules, Å, at the energy minimum):

Rotational constants (GHz): 1.113, 0.584, 0.446

28
CC(=O)N[C@@H]1COC[C@@H]1P(C)C C8H16NO2P
C -1.437 1.530 0.849
N 0.847 0.362 -1.079
H -0.244 -1.230 3.973
H -1.093 0.252 3.546
C 2.939 0.512 -2.303
H 0.914 -2.897 1.846
H -1.898 -0.576 0.576
C 1.466 0.188 -2.276
H 1.356 0.768 -0.313
H 3.087 1.396 -2.920
H -2.414 1.086 -1.610
H -1.710 -1.313 2.976
H -0.693 -2.760 1.106
O 0.866 -0.207 -3.262
O -1.275 2.281 -0.347
C -1.022 0.075 0.526
P 0.253 -0.570 1.694
H -0.837 -0.745 -1.507
C 0.305 -2.320 1.151
H -2.477 1.568 1.184
H 0.766 -2.379 0.166
H -0.810 1.994 1.612
H 3.352 0.694 -1.314
C -0.580 0.151 -0.948
H -0.949 1.824 -2.312
H 3.465 -0.314 -2.773
C -1.370 1.363 -1.424
C -0.808 -0.735 3.183